## Tautomeric equilibria (calculated, gas phase, 298.15 K, ±0.9 kcal/mol)

tautomer A,tautomer B,ΔH (A to B) (kcal/mol),ΔG (A to B) (kcal/mol)
C=CC1=CNC(OCC)=NC1=CCc1cc(C#N)nnc1C,C=Cc1cnc(OCC)nc1CCc1cc(C#N)nnc1C,-14.5,-13.8
C=CC1=CN=C(OCC)NC1=CCc1cc(C#N)nnc1C,C=Cc1cnc(OCC)nc1CCc1cc(C#N)nnc1C,-15.2,-14.4
CC=c1cnc(OCC)nc1=CCc1cc(C#N)nnc1C,C=Cc1cnc(OCC)nc1CCc1cc(C#N)nnc1C,-19.7,-19.3